Bond dissociation enthalpies of CC1([Si](C)(C)C)CC1, calculated (isolated molecules, 298.15 K, from a machine-learned potential, ±1.9 kJ/mol):

bond  radicals formed                                bond dissociation enthalpy (kJ/mol)
C-C   methyl radical ([CH3]) + C[Si](C)(C)[C]1CC1    383.1
C-Si  C[Si](C)C1(C)CC1 + methyl radical ([CH3])      388.0
C-Si  C[C]1CC1 + C[Si](C)C                           403.7
C-H   [CH2]C1([Si](C)(C)C)CC1 + hydrogen atom ([H])  411.9
C-H   [CH2][Si](C)(C)C1(C)CC1 + hydrogen atom ([H])  423.2
C-H   CC1([Si](C)(C)C)[CH]C1 + hydrogen atom ([H])   448.8